Conformers, calculated (isolated molecules, atoms numbered as in the SMILES, hydrogens last, ±0.4 kJ/mol)

NS(=O)(=O)c1ncc(C[C@H](Br)OB(O)O)cc1C(=O)O:

conformer	shape	energy above the lowest (kJ/mol)
1	H21-N1-S2-O3 174°; N1-S2-C5-N6 107°; C7-C8-C9-C10 80°; C8-C9-C10-Br11 64°; C9-C10-O12-B13 -169°; hydrogen bond N1-H···O19 2.07 Å	0.0
2	H21-N1-S2-O3 -175°; N1-S2-C5-N6 -106°; C7-C8-C9-C10 -79°; C8-C9-C10-Br11 -64°; C9-C10-O12-B13 -168°; hydrogen bond N1-H···O19 2.09 Å	0.7
3	H21-N1-S2-O3 174°; N1-S2-C5-N6 107°; C7-C8-C9-C10 98°; C8-C9-C10-Br11 -176°; C9-C10-O12-B13 -151°; hydrogen bond N1-H···O19 2.08 Å	3.9
4	H21-N1-S2-O3 56°; N1-S2-C5-N6 28°; C7-C8-C9-C10 -77°; C8-C9-C10-Br11 -63°; C9-C10-O12-B13 -169°	4.1
5	H21-N1-S2-O3 16°; N1-S2-C5-N6 -99°; C7-C8-C9-C10 96°; C8-C9-C10-Br11 -174°; C9-C10-O12-B13 -168°	14.9

CCc1cccnc1OC:

conformer	shape	energy above the lowest (kJ/mol)
1	C1-C2-C3-C4 -104°; N7-C8-O9-C10 0°	0.0
2	C1-C2-C3-C4 0°; N7-C8-O9-C10 0°	1.6